Isomers of C9H11ClF2O (calculated, gas phase, 298.15 K, from a machine-learned potential, ±0.01 eV)

isomer: ΔH relative to the lowest isomer listed (eV)
- CC(=O)[C@]12CCC[C@H]1[C@@]2(Cl)C(F)F: 0.253
- CC(=O)[C@]12CCC[C@H]1[C@]2(Cl)C(F)F: 0.000